Electron affinities of radicals, calculated (isolated molecules, 298.15 K, machine-learned potential, ±1.8 kJ/mol):

radical: anion; electron affinity (kJ/mol)
[NH]CCOC=CS: [NH-]CCOC=CS; 103.7
NCCOC=C[S]: NCCOC=C[S-]; 197.6